Computed tautomers (gas phase, 298.15 K, ±0.5 kcal/mol):

tautomer A: tautomer B; ΔH (A to B) (kcal/mol); ΔG (A to B) (kcal/mol)
C#Cc1nc(C(N)=O)c[nH]1: C#Cc1nc(C(=N)O)c[nH]1; 13.0; 13.5
C#Cc1nc(C(N)=O)c[nH]1: C#CC1=NC(=C(N)O)C=N1; 20.7; 21.0
C#Cc1nc(C(N)=O)c[nH]1: C#CC1=NC(C(=N)O)C=N1; 35.7; 35.9